## Tautomeric equilibria, calculated (gas phase, 298.15 K, from a machine-learned potential, ±1.5 kJ/mol)

tautomer A: tautomer B; ΔH (A to B) (kJ/mol); ΔG (A to B) (kJ/mol)
- CCc1ccc(O)s1: CCC1=CCC(=O)S1; -27; -26